Computed conformers of O=C(O)C[C@@H](O)C(=O)Cc1ccncc1 (gas phase, atoms numbered as in the SMILES, hydrogens last, from a machine-learned potential, ±0.1 kcal/mol)

| conformer | shape | relative energy (kcal/mol) |
| --- | --- | --- |
| 1 | O1-C2-O3-H16 0°; O1-C2-C4-C5 20°; C2-C4-C5-O6 -62°; C4-C5-O6-H20 54°; C4-C5-C7-O8 16°; hydrogen bond O6-H···O1 2.02 Å | 0.00 |
| 2 | O1-C2-O3-H16 0°; O1-C2-C4-C5 13°; C2-C4-C5-O6 -62°; C4-C5-O6-H20 59°; C4-C5-C7-O8 25°; hydrogen bond O6-H···O1 2.06 Å | 0.19 |
| 3 | O1-C2-O3-H16 -1°; O1-C2-C4-C5 -10°; C2-C4-C5-O6 60°; C4-C5-O6-H20 -61°; C4-C5-C7-O8 24°; hydrogen bond O6-H···O1 2.05 Å | 0.42 |
| 4 | O1-C2-O3-H16 -1°; O1-C2-C4-C5 -8°; C2-C4-C5-O6 153°; C4-C5-O6-H20 115°; C4-C5-C7-O8 -110°; hydrogen bond O6-H···O8 1.97 Å | 1.63 |
| 5 | O1-C2-O3-H16 5°; O1-C2-C4-C5 -121°; C2-C4-C5-O6 -66°; C4-C5-O6-H20 40°; C4-C5-C7-O8 51° | 2.05 |